Vibrations of C[C@H]1O[C@](C(F)(F)F)(S(N)(=O)=O)S[C@H](CCO)[C@@]1(F)NN, C8H15F4N3O4S2 (computed, isolated molecules, harmonic)

Vibrational wavenumbers, cm⁻¹: 34, 57, 60, 69, 81, 96, 103, 125, 141, 160, 185, 207, 210, 225, 238, 240, 260, 271, 273, 277, 289, 290, 302, 310, 325, 334, 355, 378, 412, 427, 433, 457, 502, 506, 532, 553, 573, 607, 613, 655, 664, 711, 738, 763, 776, 839, 868, 908, 943, 951, 961, 987, 989, 1029, 1064, 1071, 1087, 1096, 1118, 1140, 1154, 1166, 1195, 1203, 1215, 1233, 1242, 1248, 1281, 1310, 1326, 1327, 1336, 1369, 1384, 1397, 1402, 1424, 1428, 1436, 1490, 1498, 1512, 1523, 1532, 1580, 1681, 3052, 3057, 3066, 3102, 3113, 3124, 3136, 3138, 3144, 3479, 3526, 3555, 3592, 3681, 3842
Zero-point energy: 7.276 eV
Entropy at 298.15 K (vibrations below 60 cm^-1 counted as 60): 645.6 J/(mol K)
Rotational constants (GHz): 0.394, 0.208, 0.195